Computed electron affinities of radicals (gas phase, 298.15 K, from a machine-learned potential, ±2 kJ/mol)

| radical | anion | electron affinity (kJ/mol) |
| --- | --- | --- |
| [NH]Cc1nc(CO)co1 | [NH-]Cc1nc(CO)co1 | 122.6 |
| NCCNC(=O)[C](N)S | NCCNC(=O)[C-](N)S | 128.8 |
| [NH]C1CCN(C(N)=O)C(=O)C1 | [NH-]C1CCN(C(N)=O)C(=O)C1 | 147.1 |
| CC(=O)[CH]OCN | CC(=O)[CH-]OCN | 155.0 |
| C=C([O])C1CC1 | C=C([O-])C1CC1 | 176.2 |
| NCc1nc(C[O])co1 | NCc1nc(C[O-])co1 | 211.7 |
| [CH2]C(=O)COCN | [CH2-]C(=O)COCN | 213.8 |
| NC(=O)N1CCC(N)[CH]C1=O | NC(=O)N1CCC(N)[CH-]C1=O | 216.3 |
| C=CCN(C)C(=O)[CH]c1ccc([N+](=O)[O-])cc1 | C=CCN(C)C(=O)[CH-]c1ccc([N+](=O)[O-])cc1 | 255.0 |
| NCCNC(=O)C(N)[S] | NCCNC(=O)C(N)[S-] | 276.5 |
| [NH]C(=O)N1CCC(N)CC1=O | [NH-]C(=O)N1CCC(N)CC1=O | 276.5 |
| NCC[N]C(=O)C(N)S | NCC[N-]C(=O)C(N)S | 301.4 |
| BrC1=Nc2ccc(C3CC3)cc2[N]1 | Brc1nc2ccc(C3CC3)cc2[n-]1 | 322.2 |
| [NH]C(=O)c1cnccc1C(N)=O | [NH-]C(=O)c1cnccc1C(N)=O | 374.1 |
| [NH]C(=O)c1ccncc1C(N)=O | [NH-]C(=O)c1ccncc1C(N)=O | 382.2 |